Bond lengths and angles, computed (gas phase, atoms numbered as in the SMILES, hydrogens last)

C=C[C@@H](CC)O/C=C/F

bond	length (Å)
C1=C2	1.331
C2-C3	1.499
C3-C4	1.521
C4-C5	1.521
C3-O6	1.429
O6-C7	1.355
C7=C8	1.331
C8-F9	1.351

angle	value (degrees)
C1-C2-C3	123.8
C2-C3-C4	111.5
C2-C3-O6	111.0
C4-C3-O6	106.0
C3-C4-C5	112.8
C3-O6-C7	117.5
O6-C7-C8	127.7
C7-C8-F9	118.3

C=C[C@@H](CC)O/C=C\F

bond	length (Å)
C1=C2	1.332
C2-C3	1.496
C3-C4	1.517
C4-C5	1.521
C3-O6	1.437
O6-C7	1.354
C7=C8	1.328
C8-F9	1.341

angle	value (degrees)
C1-C2-C3	123.7
C2-C3-C4	112.3
C2-C3-O6	110.3
C4-C3-O6	106.2
C3-C4-C5	112.8
C3-O6-C7	114.4
O6-C7-C8	122.5
C7-C8-F9	122.0